## Computed electron affinities of radicals (isolated molecules, 298.15 K, machine-learned potential, ±0.6 kcal/mol)

radical	anion	electron affinity (kcal/mol)
C=C[C](OC=CCOC)C(=O)OC	C=C[C-](OC=CCOC)C(=O)OC	45.5